**Bond strengths (computed, gas phase, 298.15 K, machine-learned potential, ±2 kJ/mol)**

CS(=O)(=O)C1CC(Cc2ccccc2)C(=O)O1:

bond: radicals formed; bond dissociation enthalpy (kJ/mol)
C-H: CS(=O)(=O)C1CC(Cc2cc[c]cc2)C(=O)O1 + hydrogen atom, [H]; 472.6
C-H: CS(=O)(=O)C1CC(Cc2c[c]ccc2)C(=O)O1 + hydrogen atom, [H]; 471.3
C-H: CS(=O)(=O)C1CC(Cc2[c]cccc2)C(=O)O1 + hydrogen atom, [H]; 469.7
C-H: [CH2]S(=O)(=O)C1CC(Cc2ccccc2)C(=O)O1 + hydrogen atom, [H]; 441.6
C-C: [CH2]C1CC(S(C)(=O)=O)OC1=O + phenyl radical, [c]1ccccc1; 437.8
C-H: CS(=O)(=O)C1[CH]C(Cc2ccccc2)C(=O)O1 + hydrogen atom, [H]; 415.9
C-H: CS(=O)(=O)[C]1CC(Cc2ccccc2)C(=O)O1 + hydrogen atom, [H]; 409.6
C-H: CS(=O)(=O)C1C[C](Cc2ccccc2)C(=O)O1 + hydrogen atom, [H]; 383.5
C-H: CS(=O)(=O)C1CC([CH]c2ccccc2)C(=O)O1 + hydrogen atom, [H]; 378.5
C-C: CS(=O)(=O)C1C[CH]C(=O)O1 + benzyl radical, [CH2]c1ccccc1; 311.8
C-S: methyl radical, [CH3] + O=C1OC([S](=O)=O)CC1Cc1ccccc1; 304.7
C-S: C[S](=O)=O + O=C1O[CH]CC1Cc1ccccc1; 290.9

Nc1cc(F)[nH]n1:

C-F: Nc1c[c][nH]n1 + fluorine atom, [F]; 536.6
C-H: Nc1[c]c(F)[nH]n1 + hydrogen atom, [H]; 510.5
C-N: amino radical, [NH2] + Fc1c[c]n[nH]1; 457.4
N-H: [NH]c1cc(F)[nH]n1 + hydrogen atom, [H]; 380.7
N-H: NC1=N[N]C(F)=C1 + hydrogen atom, [H]; 371.6

CCN1CCC(C(C)C)CC1:

C-H: [CH2]C(C)C1CCN(CC)CC1 + hydrogen atom, [H]; 424.9
C-H: [CH2]CN1CCC(C(C)C)CC1 + hydrogen atom, [H]; 422.5
C-H: CCN1C[CH]C(C(C)C)CC1 + hydrogen atom, [H]; 419.2
C-H: CCN1CC[C](C(C)C)CC1 + hydrogen atom, [H]; 407.6
C-H: CCN1CCC([C](C)C)CC1 + hydrogen atom, [H]; 404.8
C-H: C[CH]N1CCC(C(C)C)CC1 + hydrogen atom, [H]; 385.4
C-H: CCN1[CH]CC(C(C)C)CC1 + hydrogen atom, [H]; 385.0
C-C: C[CH]C1CCN(CC)CC1 + methyl radical, [CH3]; 365.5
C-C: CCN1CC[CH]CC1 + isopropyl radical, C[CH]C; 360.7
C-C: methyl radical, [CH3] + [CH2]N1CCC(C(C)C)CC1; 340.3
C-N: ethyl radical, [CH2]C + CC(C)C1CC[N]CC1; 336.2

C#CCCC(=NC)OC:

C-H: [C]#CCCC(=NC)OC + hydrogen atom, [H]; 557.5
C-C: [C]#C + [CH2]CC(=NC)OC; 524.5
C-H: C#CCCC(=NC)O[CH2] + hydrogen atom, [H]; 413.9
C-O: C#CCC[C]=NC + methoxy radical, C[O]; 395.0
C-C: C#CC[CH2] + CN=[C]OC; 392.5
C-H: C#CC[CH]C(=NC)OC + hydrogen atom, [H]; 386.3
C-H: C#CCCC(=N[CH2])OC + hydrogen atom, [H]; 373.9
C-H: C#C[CH]CC(=NC)OC + hydrogen atom, [H]; 373.1
C-N: C#CCCC(=[N])OC + methyl radical, [CH3]; 330.0
C-C: C#C[CH2] + [CH2]C(=NC)OC; 298.5
C-O: C#CCCC([O])=NC + methyl radical, [CH3]; 295.8